Conformers of C#C[C@H]1C[C@]1(Cl)O[C@@H](C)NC=O (calculated, isolated molecules, atoms numbered as in the SMILES, hydrogens last, ±0.1 kcal/mol)

conformer: shape | relative energy (kcal/mol)
- 1: C4-C5-O7-C8 -126°; C5-O7-C8-C9 -163°; O7-C8-N10-C11 109°; C8-N10-C11-O12 6° | 0.00
- 2: C4-C5-O7-C8 76°; C5-O7-C8-C9 139°; O7-C8-N10-C11 105°; C8-N10-C11-O12 -2° | 0.21
- 3: C4-C5-O7-C8 -161°; C5-O7-C8-C9 59°; O7-C8-N10-C11 80°; C8-N10-C11-O12 -168° | 1.24
- 4: C4-C5-O7-C8 -144°; C5-O7-C8-C9 143°; O7-C8-N10-C11 155°; C8-N10-C11-O12 6° | 1.33
- 5: C4-C5-O7-C8 -158°; C5-O7-C8-C9 50°; O7-C8-N10-C11 -67°; C8-N10-C11-O12 -10° | 2.47